Computed conformers (gas phase, atoms numbered as in the SMILES, hydrogens last, from a machine-learned potential, ±0.004 eV)

**O=S(=O)(Nc1ccccc1)[C@H]1CCS[C@H]2OCCC[C@@H]12**

conformer: shape | energy above the lowest (eV)
1: O1-S2-N4-C5 -63°; S2-N4-C5-C6 -132°; O1-S2-C11-C12 -177°; S2 on C11 equatorial; O16 on C15 equatorial; C19 on C20 axial; S14 on C15 axial; C11 on C20 equatorial | 0.000
2: O1-S2-N4-C5 -48°; S2-N4-C5-C6 48°; O1-S2-C11-C12 62°; S2 on C11 equatorial; O16 on C15 equatorial; C19 on C20 axial; S14 on C15 axial; C11 on C20 equatorial | 0.077
3: O1-S2-N4-C5 -31°; S2-N4-C5-C6 -106°; O1-S2-C11-C12 -174°; S2 on C11 equatorial; O16 on C15 equatorial; C19 on C20 axial; S14 on C15 axial; C11 on C20 equatorial | 0.095
4: O1-S2-N4-C5 160°; S2-N4-C5-C6 -80°; O1-S2-C11-C12 -70°; S2 on C11 equatorial; O16 on C15 equatorial; C19 on C20 axial; S14 on C15 axial; C11 on C20 equatorial | 0.135

**O=S(=O)(Nc1ccccc1)[C@H]1CN[C@@H]2[C@H]3SCC[C@@]23C1**

1: O1-S2-N4-C5 -63°; S2-N4-C5-C6 51°; O1-S2-C11-C12 177° | 0.000
2: O1-S2-N4-C5 -49°; S2-N4-C5-C6 -130°; O1-S2-C11-C12 -70° | 0.039
3: O1-S2-N4-C5 -179°; S2-N4-C5-C6 -129°; O1-S2-C11-C12 61° | 0.080
4: O1-S2-N4-C5 49°; S2-N4-C5-C6 126°; O1-S2-C11-C12 -44° | 0.089
5: O1-S2-N4-C5 179°; S2-N4-C5-C6 51°; O1-S2-C11-C12 61° | 0.090

**O=S(=O)(Nc1ccccc1)[C@H]1CO[C@H]2OCOC[C@@H]2C1**

1: O1-S2-N4-C5 172°; S2-N4-C5-C6 -48°; O1-S2-C11-C12 62°; S2 on C11 axial; O15 on C14 equatorial; C18 on C19 equatorial; O13 on C14 equatorial; C20 on C19 equatorial | 0.000
2: O1-S2-N4-C5 -40°; S2-N4-C5-C6 -134°; O1-S2-C11-C12 94°; S2 on C11 axial; O15 on C14 equatorial; C18 on C19 equatorial; O13 on C14 equatorial; C20 on C19 equatorial | 0.068
3: O1-S2-N4-C5 -60°; S2-N4-C5-C6 -133°; O1-S2-C11-C12 169°; S2 on C11 axial; O15 on C14 equatorial; C18 on C19 equatorial; O13 on C14 equatorial; C20 on C19 equatorial | 0.092
4: O1-S2-N4-C5 101°; S2-N4-C5-C6 -116°; O1-S2-C11-C12 47°; S2 on C11 axial; O15 on C14 equatorial; C18 on C19 equatorial; O13 on C14 equatorial; C20 on C19 equatorial | 0.140